Bond dissociation enthalpy by substituent (computed, gas phase, 298.15 K, ±2 kJ/mol)

substituent: molecule; product; bond dissociation enthalpy (kJ/mol)
- acetoxy: CC(=O)Oc1nccc(Cl)n1; CC(=O)Oc1n[c]cc(Cl)n1 + [H]; 454
- ethynyl: C#Cc1nccc(Cl)n1; C#Cc1n[c]cc(Cl)n1 + [H]; 451
- acetamido: CC(=O)Nc1nccc(Cl)n1; CC(=O)Nc1n[c]cc(Cl)n1 + [H]; 451
- methylthio: CSc1nccc(Cl)n1; CSc1n[c]cc(Cl)n1 + [H]; 449
- ethyl: CCc1nccc(Cl)n1; CCc1n[c]cc(Cl)n1 + [H]; 448
- acetyl: CC(=O)c1nccc(Cl)n1; CC(=O)c1n[c]cc(Cl)n1 + [H]; 449
- mercapto: Sc1nccc(Cl)n1; Sc1n[c]cc(Cl)n1 + [H]; 451
- methoxy: COc1nccc(Cl)n1; COc1n[c]cc(Cl)n1 + [H]; 449
- vinyl: C=Cc1nccc(Cl)n1; C=Cc1n[c]cc(Cl)n1 + [H]; 448
- fluoro: Fc1nccc(Cl)n1; Fc1n[c]cc(Cl)n1 + [H]; 456
- methoxycarbonyl: COC(=O)c1nccc(Cl)n1; COC(=O)c1n[c]cc(Cl)n1 + [H]; 450
- methyl: Cc1nccc(Cl)n1; Cc1n[c]cc(Cl)n1 + [H]; 448
- tert-butyl: CC(C)(C)c1nccc(Cl)n1; CC(C)(C)c1n[c]cc(Cl)n1 + [H]; 446
- formyl: O=Cc1nccc(Cl)n1; O=Cc1n[c]cc(Cl)n1 + [H]; 451
- chloro: Clc1ccnc(Cl)n1; Clc1c[c]nc(Cl)n1 + [H]; 453
- hydroxymethyl: OCc1nccc(Cl)n1; OCc1n[c]cc(Cl)n1 + [H]; 452
- nitro: O=[N+]([O-])c1nccc(Cl)n1; O=[N+]([O-])c1n[c]cc(Cl)n1 + [H]; 457
- H: Clc1ccncn1; Clc1c[c]ncn1 + [H]; 450
- benzyl: Clc1ccnc(Cc2ccccc2)n1; Clc1c[c]nc(Cc2ccccc2)n1 + [H]; 449
- isopropyl: CC(C)c1nccc(Cl)n1; CC(C)c1n[c]cc(Cl)n1 + [H]; 448